Enthalpies of homolysis, calculated (gas phase, 298.15 K, some bonds left out, machine-learned potential, ±0.6 kcal/mol)

**COC(=O)C(c1ccccc1)c1ccccc1**

bond,radicals formed,enthalpy of homolysis (kcal/mol)
C-H,COC(=O)C(c1cc[c]cc1)c1ccccc1 + [H] (hydrogen atom),112.7
C-H,COC(=O)C(c1[c]cccc1)c1ccccc1 + [H] (hydrogen atom),112.7
C-H,COC(=O)C(c1c[c]ccc1)c1ccccc1 + [H] (hydrogen atom),112.5
C-O,C[O] (methoxy radical) + O=[C]C(c1ccccc1)c1ccccc1,99.4
C-O,[CH3] (methyl radical) + [O]C(=O)C(c1ccccc1)c1ccccc1,87.3
C-C,COC(=O)[CH]c1ccccc1 + [c]1ccccc1 (phenyl radical),84.6
C-H,COC(=O)[C](c1ccccc1)c1ccccc1 + [H] (hydrogen atom),81.9
C-C,CO[C]=O + [CH](c1ccccc1)c1ccccc1,73.7

**CC(=O)N(O)c1cc2ccncc2cc1C(C)C**

bond,radicals formed,enthalpy of homolysis (kcal/mol)
C-H,CC(=O)N(O)c1[c]c2ccncc2cc1C(C)C + [H] (hydrogen atom),114.3
C-H,CC(=O)N(O)c1cc2[c]cncc2cc1C(C)C + [H] (hydrogen atom),113.7
C-H,CC(=O)N(O)c1cc2ccncc2[c]c1C(C)C + [H] (hydrogen atom),112.6
C-H,CC(=O)N(O)c1cc2c[c]ncc2cc1C(C)C + [H] (hydrogen atom),109.0
C-H,CC(=O)N(O)c1cc2ccn[c]c2cc1C(C)C + [H] (hydrogen atom),106.1
C-H,[CH2]C(C)c1cc2cnccc2cc1N(O)C(C)=O + [H] (hydrogen atom),101.5
C-C,CC(=O)N(O)c1[c]cc2cnccc2c1 + C[CH]C (isopropyl radical),99.6
C-H,[CH2]C(=O)N(O)c1cc2ccncc2cc1C(C)C + [H] (hydrogen atom),97.2
C-C,[CH3] (methyl radical) + CC(C)c1cc2cnccc2cc1N(O)[C]=O,91.7
C-H,C[C](C)c1cc2cnccc2cc1N(O)C(C)=O + [H] (hydrogen atom),88.8
C-N,CC(=O)[N]O + CC(C)c1[c]cc2ccncc2c1,82.2
O-H,CC(=O)N([O])c1cc2ccncc2cc1C(C)C + [H] (hydrogen atom),78.3
C-C,C[CH]c1cc2cnccc2cc1N(O)C(C)=O + [CH3] (methyl radical),75.6
C-N,C[C]=O (acetyl radical) + CC(C)c1cc2cnccc2cc1[N]O,65.8
N-O,CC(=O)[N]c1cc2ccncc2cc1C(C)C + [OH] (hydroxyl radical),54.4

**CC(=O)OOC(=O)CCO**

bond,radicals formed,enthalpy of homolysis (kcal/mol)
O-H,CC(=O)OOC(=O)CC[O] + [H] (hydrogen atom),108.4
C-H,[CH2]C(=O)OOC(=O)CCO + [H] (hydrogen atom),99.4
C-H,CC(=O)OOC(=O)[CH]CO + [H] (hydrogen atom),98.2
C-O,[CH2]CC(=O)OOC(C)=O + [OH] (hydroxyl radical),97.1
C-H,CC(=O)OOC(=O)C[CH]O + [H] (hydrogen atom),96.2
C-O,C[C]=O (acetyl radical) + [O]OC(=O)CCO,87.2
C-O,CC(=O)O[O] + O=[C]CCO,87.2
C-C,[CH2]C(=O)OOC(C)=O + [CH2]O,86.5
O-O,CC([O])=O + [O]C(=O)CCO,37.3

**CC=CCC(=O)O**

bond,radicals formed,enthalpy of homolysis (kcal/mol)
C-H,CC=[C]CC(=O)O + [H] (hydrogen atom),110.0
O-H,CC=CCC([O])=O + [H] (hydrogen atom),109.5
C-O,CC=CC[C]=O + [OH] (hydroxyl radical),109.0
C-H,C[C]=CCC(=O)O + [H] (hydrogen atom),108.3
C-C,[CH3] (methyl radical) + [CH]=CCC(=O)O,101.9
C-C,[CH]=CC + [CH2]C(=O)O,97.0
C-H,[CH2]C=CCC(=O)O + [H] (hydrogen atom),87.6
C-H,CC=C[CH]C(=O)O + [H] (hydrogen atom),80.6
C-C,[CH2]C=CC + O=[C]O,77.7

**O=C(Cc1cccs1)ON=CB(O)O**

bond,radicals formed,enthalpy of homolysis (kcal/mol)
B-O,O=C(Cc1cccs1)ON=C[B]O + [OH] (hydroxyl radical),152.3
O-H,[O]B(O)C=NOC(=O)Cc1cccs1 + [H] (hydrogen atom),117.8
C-H,O=C(Cc1cc[c]s1)ON=CB(O)O + [H] (hydrogen atom),117.2
C-H,O=C(Cc1[c]ccs1)ON=CB(O)O + [H] (hydrogen atom),115.3
C-H,O=C(Cc1c[c]cs1)ON=CB(O)O + [H] (hydrogen atom),115.1
C-B,[CH]=NOC(=O)Cc1cccs1 + O[B]O,112.2
C-C,[CH2]C(=O)ON=CB(O)O + [c]1cccs1,102.0
C-H,O=C([CH]c1cccs1)ON=CB(O)O + [H] (hydrogen atom),78.1
C-C,O=[C]ON=CB(O)O + [CH2]c1cccs1,75.1
C-O,O=[C]Cc1cccs1 + [O]N=CB(O)O,69.0
N-O,[O]C(=O)Cc1cccs1 + [N]=CB(O)O,49.9

**Nc1c(C(F)(F)F)cc(C=O)c(C(F)(F)F)c1C=NO**

bond,radicals formed,enthalpy of homolysis (kcal/mol)
C-F,Nc1c([C](F)F)cc(C=O)c(C(F)(F)F)c1C=NO + [F] (fluorine atom),121.2
C-F,Nc1c(C(F)(F)F)cc(C=O)c([C](F)F)c1C=NO + [F] (fluorine atom),117.2
C-H,Nc1c(C(F)(F)F)[c]c(C=O)c(C(F)(F)F)c1C=NO + [H] (hydrogen atom),116.3
C-N,[NH2] (amino radical) + O=Cc1cc(C(F)(F)F)[c]c(C=NO)c1C(F)(F)F,111.3
C-C,Nc1[c]cc(C=O)c(C(F)(F)F)c1C=NO + F[C](F)F,109.2
C-C,Nc1[c]c(C(F)(F)F)c(C=O)cc1C(F)(F)F + [CH]=NO,109.2
C-H,Nc1c(C(F)(F)F)cc(C=O)c(C(F)(F)F)c1[C]=NO + [H] (hydrogen atom),101.9
N-H,[NH]c1c(C(F)(F)F)cc(C=O)c(C(F)(F)F)c1C=NO + [H] (hydrogen atom),99.3
C-C,Nc1c(C=NO)[c]c(C=O)cc1C(F)(F)F + F[C](F)F,99.1
C-C,Nc1c(C(F)(F)F)c[c]c(C(F)(F)F)c1C=NO + [CH]=O (formyl radical),94.7
C-H,Nc1c(C(F)(F)F)cc([C]=O)c(C(F)(F)F)c1C=NO + [H] (hydrogen atom),90.1
O-H,Nc1c(C(F)(F)F)cc(C=O)c(C(F)(F)F)c1C=N[O] + [H] (hydrogen atom),86.7
N-O,[N]=Cc1c(N)c(C(F)(F)F)cc(C=O)c1C(F)(F)F + [OH] (hydroxyl radical),62.9

**O=C1OCC1c1ccc(F)cc1**

bond,radicals formed,enthalpy of homolysis (kcal/mol)
C-F,O=C1OCC1c1cc[c]cc1 + [F] (fluorine atom),126.4
C-H,O=C1OCC1c1c[c]c(F)cc1 + [H] (hydrogen atom),115.3
C-H,O=C1OCC1c1[c]cc(F)cc1 + [H] (hydrogen atom),112.7
C-C,O=C1[CH]CO1 + Fc1cc[c]cc1,102.6
C-H,O=C1O[CH]C1c1ccc(F)cc1 + [H] (hydrogen atom),101.3
C-H,O=C1OC[C]1c1ccc(F)cc1 + [H] (hydrogen atom),85.1